## Conformers (computed, gas phase, atoms numbered as in the SMILES, hydrogens last, from a machine-learned potential, ±0.4 kJ/mol)

### C[Si](C)(COC(=O)c1ccccc1)[C@H]1C[C@@H]2OCC[C@@H]2CN1

conformer,shape,ΔE (kJ/mol)
1,C1-Si2-C4-O5 176°; Si2-C4-O5-C6 95°; C4-O5-C6-O7 2°; O5-C6-C8-C9 0°; C1-Si2-C14-C15 -59°; Si2 on C14 equatorial; O17 on C16 axial; C19 on C20 equatorial; hydrogen bond N22-H···O7 2.16 Å,0.00
2,C1-Si2-C4-O5 179°; Si2-C4-O5-C6 -178°; C4-O5-C6-O7 0°; O5-C6-C8-C9 -175°; C1-Si2-C14-C15 59°; Si2 on C14 equatorial; O17 on C16 axial; C19 on C20 equatorial,5.29
3,C1-Si2-C4-O5 -171°; Si2-C4-O5-C6 174°; C4-O5-C6-O7 -1°; O5-C6-C8-C9 177°; C1-Si2-C14-C15 -177°; Si2 on C14 equatorial; O17 on C16 axial; C19 on C20 equatorial,8.87
4,C1-Si2-C4-O5 60°; Si2-C4-O5-C6 -93°; C4-O5-C6-O7 -8°; O5-C6-C8-C9 -15°; C1-Si2-C14-C15 -169°; Si2 on C14 equatorial; O17 on C16 axial; C19 on C20 equatorial,10.36
5,C1-Si2-C4-O5 -58°; Si2-C4-O5-C6 178°; C4-O5-C6-O7 0°; O5-C6-C8-C9 178°; C1-Si2-C14-C15 66°; Si2 on C14 equatorial; O17 on C16 axial; C19 on C20 equatorial,11.72

### C[Si](C)(COC(=O)c1cccnn1)[C@H]1CC[C@H]2CCCCC[C@H]2O1

conformer,shape,ΔE (kJ/mol)
1,C1-Si2-C4-O5 -175°; Si2-C4-O5-C6 178°; C4-O5-C6-O7 2°; O5-C6-C8-C9 -176°; C1-Si2-C14-C15 -65°; Si2 on C14 equatorial; C18 on C17 axial; C22 on C23 equatorial,0.00
2,C1-Si2-C4-O5 178°; Si2-C4-O5-C6 105°; C4-O5-C6-O7 7°; O5-C6-C8-C9 1°; C1-Si2-C14-C15 61°; Si2 on C14 equatorial; C18 on C17 axial; C22 on C23 equatorial,0.09
3,C1-Si2-C4-O5 -34°; Si2-C4-O5-C6 -76°; C4-O5-C6-O7 -1°; O5-C6-C8-C9 -10°; C1-Si2-C14-C15 171°; Si2 on C14 equatorial; C18 on C17 axial; C22 on C23 equatorial,7.62
4,C1-Si2-C4-O5 54°; Si2-C4-O5-C6 -95°; C4-O5-C6-O7 -3°; O5-C6-C8-C9 173°; C1-Si2-C14-C15 170°; Si2 on C14 equatorial; C18 on C17 axial; C22 on C23 equatorial,7.91
5,C1-Si2-C4-O5 78°; Si2-C4-O5-C6 90°; C4-O5-C6-O7 1°; O5-C6-C8-C9 7°; C1-Si2-C14-C15 -56°; Si2 on C14 equatorial; C18 on C17 axial; C22 on C23 equatorial,10.18

### C[Si](C)(COC(=O)c1cccnn1)[C@H]1CC[C@H]2CCCCC[C@@H]2O1

conformer,shape,ΔE (kJ/mol)
1,C1-Si2-C4-O5 -173°; Si2-C4-O5-C6 96°; C4-O5-C6-O7 6°; O5-C6-C8-C9 -163°; C1-Si2-C14-C15 173°,0.00
2,C1-Si2-C4-O5 -172°; Si2-C4-O5-C6 94°; C4-O5-C6-O7 5°; O5-C6-C8-C9 -166°; C1-Si2-C14-C15 174°,0.90
3,C1-Si2-C4-O5 87°; Si2-C4-O5-C6 -84°; C4-O5-C6-O7 -3°; O5-C6-C8-C9 170°; C1-Si2-C14-C15 -56°,2.96
4,C1-Si2-C4-O5 57°; Si2-C4-O5-C6 -177°; C4-O5-C6-O7 0°; O5-C6-C8-C9 179°; C1-Si2-C14-C15 50°,3.60
5,C1-Si2-C4-O5 175°; Si2-C4-O5-C6 -95°; C4-O5-C6-O7 -7°; O5-C6-C8-C9 -29°; C1-Si2-C14-C15 55°,3.65

### C[Si](C)(COC(=O)c1cccnn1)[C@H]1CC[C@@H]2CCCCC[C@H]2O1

conformer,shape,ΔE (kJ/mol)
1,C1-Si2-C4-O5 -174°; Si2-C4-O5-C6 -173°; C4-O5-C6-O7 2°; O5-C6-C8-C9 -171°; C1-Si2-C14-C15 -171°; Si2 on C14 equatorial; C18 on C17 equatorial; C22 on C23 equatorial,0.00
2,C1-Si2-C4-O5 174°; Si2-C4-O5-C6 -88°; C4-O5-C6-O7 -6°; O5-C6-C8-C9 175°; C1-Si2-C14-C15 49°; Si2 on C14 equatorial; C18 on C17 equatorial; C22 on C23 equatorial,3.27
3,C1-Si2-C4-O5 -69°; Si2-C4-O5-C6 -87°; C4-O5-C6-O7 -5°; O5-C6-C8-C9 -179°; C1-Si2-C14-C15 -76°; Si2 on C14 equatorial; C18 on C17 equatorial; C22 on C23 equatorial,6.02
4,C1-Si2-C4-O5 -55°; Si2-C4-O5-C6 -177°; C4-O5-C6-O7 0°; O5-C6-C8-C9 -178°; C1-Si2-C14-C15 70°; Si2 on C14 equatorial; C18 on C17 equatorial; C22 on C23 equatorial,11.56
5,C1-Si2-C4-O5 62°; Si2-C4-O5-C6 -179°; C4-O5-C6-O7 0°; O5-C6-C8-C9 0°; C1-Si2-C14-C15 -178°; Si2 on C14 equatorial; C18 on C17 equatorial; C22 on C23 equatorial,12.76

### C[Si](C)(COC(=O)n1cncn1)c1cccc(C=O)c1

conformer,shape,ΔE (kJ/mol)
1,C1-Si2-C4-O5 176°; Si2-C4-O5-C6 -180°; C4-O5-C6-O7 -4°; O5-C6-N8-C9 177°; C1-Si2-C13-C14 3°,0.00
2,C1-Si2-C4-O5 163°; Si2-C4-O5-C6 -93°; C4-O5-C6-O7 -11°; O5-C6-N8-C9 -178°; C1-Si2-C13-C14 163°,1.46
3,C1-Si2-C4-O5 60°; Si2-C4-O5-C6 169°; C4-O5-C6-O7 3°; O5-C6-N8-C9 -179°; C1-Si2-C13-C14 -55°,1.90
4,C1-Si2-C4-O5 59°; Si2-C4-O5-C6 176°; C4-O5-C6-O7 2°; O5-C6-N8-C9 -177°; C1-Si2-C13-C14 -56°,2.74
5,C1-Si2-C4-O5 -69°; Si2-C4-O5-C6 -95°; C4-O5-C6-O7 -3°; O5-C6-N8-C9 178°; C1-Si2-C13-C14 178°,6.81

### C[Si](C)(COC(F)(F)F)[C@H]1C[C@H](SC(F)(F)F)C[C@H]1C=O

conformer,shape,ΔE (kJ/mol)
1,C1-Si2-C4-O5 68°; Si2-C4-O5-C6 175°; C4-O5-C6-F7 59°; C1-Si2-C10-C11 77°; C11-C12-S13-C14 79°,0.00
2,C1-Si2-C4-O5 -61°; Si2-C4-O5-C6 177°; C4-O5-C6-F7 179°; C1-Si2-C10-C11 -58°; C11-C12-S13-C14 175°,0.17
3,C1-Si2-C4-O5 -175°; Si2-C4-O5-C6 177°; C4-O5-C6-F7 -61°; C1-Si2-C10-C11 -50°; C11-C12-S13-C14 175°,2.50
4,C1-Si2-C4-O5 -60°; Si2-C4-O5-C6 179°; C4-O5-C6-F7 179°; C1-Si2-C10-C11 75°; C11-C12-S13-C14 78°,3.39
5,C1-Si2-C4-O5 -179°; Si2-C4-O5-C6 -179°; C4-O5-C6-F7 -60°; C1-Si2-C10-C11 -170°; C11-C12-S13-C14 175°,3.39